Calculated interaction energies of O=C[O-] and O=c1cccc[nH]1, O···H (isolated molecules, molecules kept rigid in the shapes that they have in contact, zero with the same shapes far apart, ±0.004 eV)

distance (Å): energy (eV)
1.28: -0.754
1.48: -1.248
1.68: -1.355
1.88: -1.296
2.08: -1.175
2.38: -0.975
2.68: -0.798
3.18: -0.578
3.68: -0.431
4.68: -0.258
5.68: -0.161
7.68: -0.083